**Computed bonds broken and formed (isolated molecules, 298.15 K, bond dissociation enthalpies in kJ/mol, from a machine-learned potential, ±2 kJ/mol)**

N#COc1cn[nH]n1 + O -> Oc1cn[nH]n1 + N#CO; broken C-O in N#COc1cn[nH]n1 335.3, O-H in O 496.4; formed C-O in Oc1cn[nH]n1 493.7, O-H in N#CO 359.4; ΔH 831.7 - 853.1 = -21.4 kJ/mol

N#COc1nnco1 + Cl -> N#COc1nnc(Cl)o1 + [H][H]; broken C-H in N#COc1nnco1 511.8, Cl-H in Cl 431.1; formed C-Cl in N#COc1nnc(Cl)o1 421.0, H-H in [H][H] 435.4; ΔH 942.9 - 856.4 = 86.5 kJ/mol

N#Cc1cn[nH]c1 + Cl -> N#Cc1cn[nH]c1Cl + [H][H]; broken C-H in N#Cc1cn[nH]c1 507.2, Cl-H in Cl 431.1; formed C-Cl in N#Cc1cn[nH]c1Cl 421.6, H-H in [H][H] 435.4; ΔH 938.3 - 857.0 = 81.3 kJ/mol